Conformers, computed (isolated molecules, atoms numbered as in the SMILES, hydrogens last, from a machine-learned potential, ±0.1 kcal/mol)

**CC(C)(C)c1ccc(CN)cn1**

conformer: shape | ΔE (kcal/mol)
1: C1-C2-C5-C6 0°; C7-C8-C9-N10 -46°; C8-C9-N10-H26 -65° | 0.00
2: C1-C2-C5-C6 125°; C7-C8-C9-N10 85°; C8-C9-N10-H26 -59° | 0.38
3: C1-C2-C5-C6 180°; C7-C8-C9-N10 -48°; C8-C9-N10-H26 -65° | 0.78
4: C1-C2-C5-C6 -179°; C7-C8-C9-N10 84°; C8-C9-N10-H26 -59° | 1.19
5: C1-C2-C5-C6 178°; C7-C8-C9-N10 133°; C8-C9-N10-H26 177° | 1.57

**CS[C@H]1CCNC[C@]1(C)C#N**

1: C1-S2-C3-C4 142°; S2 on C3 equatorial; C9 on C8 axial; C10 on C8 equatorial | 0.00
2: C1-S2-C3-C4 77°; S2 on C3 axial; C9 on C8 equatorial; C10 on C8 axial | 0.32
3: C1-S2-C3-C4 143°; S2 on C3 equatorial; C9 on C8 axial; C10 on C8 equatorial | 0.46
4: C1-S2-C3-C4 80°; S2 on C3 equatorial; C9 on C8 axial; C10 on C8 equatorial | 0.96
5: C1-S2-C3-C4 78°; S2 on C3 axial; C9 on C8 equatorial; C10 on C8 axial | 1.44

**C=CC[C@@H]1C=C[C@H](CC#N)C=C1**

1: C1-C2-C3-C4 119°; C2-C3-C4-C5 -63°; C6-C7-C8-C9 -62° | 0.00
2: C1-C2-C3-C4 -116°; C2-C3-C4-C5 66°; C6-C7-C8-C9 177° | 0.40
3: C1-C2-C3-C4 -112°; C2-C3-C4-C5 66°; C6-C7-C8-C9 62° | 0.51
4: C1-C2-C3-C4 -117°; C2-C3-C4-C5 -171°; C6-C7-C8-C9 61° | 0.53
5: C1-C2-C3-C4 -121°; C2-C3-C4-C5 59°; C6-C7-C8-C9 -65° | 0.79

**C=CC[C@@H]1C=C[C@@H](CC#N)C=C1**

1: C1-C2-C3-C4 118°; C2-C3-C4-C5 -64°; C6-C7-C8-C9 -175° | 0.00
2: C1-C2-C3-C4 117°; C2-C3-C4-C5 -66°; C6-C7-C8-C9 -61° | 0.07
3: C1-C2-C3-C4 -120°; C2-C3-C4-C5 -170°; C6-C7-C8-C9 62° | 0.28
4: C1-C2-C3-C4 122°; C2-C3-C4-C5 63°; C6-C7-C8-C9 -61° | 0.29
5: C1-C2-C3-C4 122°; C2-C3-C4-C5 65°; C6-C7-C8-C9 -175° | 0.39

**CC#CCSCCC#N**

1: C3-C4-S5-C6 48°; C4-S5-C6-C7 65°; S5-C6-C7-C8 179° | 0.00
2: C3-C4-S5-C6 -54°; C4-S5-C6-C7 -89°; S5-C6-C7-C8 64° | 0.29
3: C3-C4-S5-C6 -59°; C4-S5-C6-C7 93°; S5-C6-C7-C8 -179° | 0.43
4: C3-C4-S5-C6 -51°; C4-S5-C6-C7 -62°; S5-C6-C7-C8 -59° | 0.68
5: C3-C4-S5-C6 -59°; C4-S5-C6-C7 177°; S5-C6-C7-C8 -180° | 1.03

18
CC#CCSCCC#N conformer 1, 0.00 kcal/mol
C -2.9097 -0.5966 1.1511
C -1.8513 0.3382 0.7817
C -0.9890 1.1302 0.4900
C 0.0958 2.0234 0.1152
S 1.7219 1.4721 0.7271
C 1.6840 -0.2581 0.2384
C 1.6667 -0.4526 -1.2771
C 1.6714 -1.8741 -1.6249
N 1.6737 -3.0048 -1.8659
H -3.6176 -0.1234 1.8285
H -3.4518 -0.9348 0.2705
H -2.4931 -1.4694 1.6500
H -0.0415 3.0092 0.5574
H 0.1304 2.1516 -0.9659
H 2.5843 -0.6962 0.6661
H 0.8203 -0.7393 0.6946
H 0.7722 -0.0031 -1.7077
H 2.5332 0.0278 -1.7290

18
CC#CCSCCC#N conformer 2, 0.29 kcal/mol
C 0.2659 -1.3032 -3.1410
C 0.4809 -0.2985 -2.1040
C 0.6663 0.5452 -1.2616
C 0.8624 1.5230 -0.2025
S 1.5097 0.7818 1.3345
C 0.3020 -0.5223 1.6386
C -0.9103 -0.0928 2.4658
C -1.7224 0.9204 1.7922
N -2.3523 1.7189 1.2426
H -0.0663 -2.2427 -2.7030
H -0.4929 -0.9711 -3.8467
H 1.1857 -1.4919 -3.6909
H 1.6244 2.2496 -0.4821
H -0.0603 2.0604 0.0029
H -0.0001 -0.9398 0.6784
H 0.8367 -1.2964 2.1861
H -0.5838 0.3155 3.4211
H -1.5456 -0.9560 2.6698

18
CC#CCSCCC#N conformer 3, 0.43 kcal/mol
C 2.1641 -1.6865 -1.2466
C 1.0003 -0.8260 -1.4371
C 0.0423 -0.1094 -1.5943
C -1.1347 0.7323 -1.7602
S -1.3576 1.9909 -0.4676
C -1.4421 0.9411 0.9995
C -0.0750 0.7562 1.6622
C -0.1697 -0.1120 2.8367
N -0.2753 -0.8068 3.7549
H 1.9827 -2.6748 -1.6640
H 3.0395 -1.2634 -1.7352
H 2.3875 -1.8035 -0.1872
H -2.0349 0.1204 -1.8065
H -1.0729 1.3010 -2.6875
H -1.8699 -0.0211 0.7212
H -2.1321 1.4224 1.6904
H 0.6239 0.3173 0.9531
H 0.3239 1.7220 1.9681

18
CC#CCSCCC#N conformer 4, 0.68 kcal/mol
C 3.3365 0.2619 0.6091
C 2.1517 -0.2061 -0.1042
C 1.1905 -0.6030 -0.7166
C 0.0008 -1.0497 -1.4261
S -1.1611 0.2969 -1.8085
C -1.3132 1.0543 -0.1833
C -1.8932 0.1436 0.8976
C -3.2352 -0.3401 0.5747
N -4.3022 -0.7099 0.3286
H 3.0894 1.0943 1.2653
H 3.7604 -0.5355 1.2164
H 4.0971 0.5974 -0.0931
H 0.2636 -1.4668 -2.3972
H -0.5120 -1.8314 -0.8663
H -0.3329 1.4027 0.1384
H -1.9547 1.9207 -0.3360
H -1.9437 0.6859 1.8425
H -1.2417 -0.7151 1.0584

**COC(=O)[C@H]1N[C@H](NCN2CCCC[C@H]2O)CC[C@H]1NN**

1: C1-O2-C3-O4 0°; O2-C3-C5-N6 -177°; N6-C7-N8-C9 80°; C7-N8-C9-N10 -79°; N8-C9-N10-C11 162°; C3 on C5 axial; N8 on C7 equatorial; N20 on C19 equatorial; C9 on N10 equatorial; O16 on C15 axial; hydrogen bond N6-H···N10 2.20 Å | 0.00
2: C1-O2-C3-O4 3°; O2-C3-C5-N6 12°; N6-C7-N8-C9 55°; C7-N8-C9-N10 48°; N8-C9-N10-C11 -153°; C3 on C5 equatorial; N8 on C7 axial; N20 on C19 axial; C9 on N10 equatorial; O16 on C15 equatorial | 0.07
3: C1-O2-C3-O4 -2°; O2-C3-C5-N6 -171°; N6-C7-N8-C9 65°; C7-N8-C9-N10 158°; N8-C9-N10-C11 -93°; C3 on C5 equatorial; N8 on C7 axial; N20 on C19 axial; C9 on N10 equatorial; O16 on C15 equatorial | 2.04
4: C1-O2-C3-O4 1°; O2-C3-C5-N6 -163°; N6-C7-N8-C9 53°; C7-N8-C9-N10 169°; N8-C9-N10-C11 -156°; C3 on C5 equatorial; N8 on C7 axial; N20 on C19 axial; C9 on N10 equatorial; O16 on C15 equatorial; hydrogen bond N8-H···O16 2.16 Å; hydrogen bond N21-H···N6 2.20 Å | 3.62
5: C1-O2-C3-O4 0°; O2-C3-C5-N6 -165°; N6-C7-N8-C9 50°; C7-N8-C9-N10 178°; N8-C9-N10-C11 -75°; C3 on C5 equatorial; N8 on C7 axial; N20 on C19 axial; C9 on N10 equatorial; O16 on C15 equatorial; hydrogen bond N21-H···N6 2.20 Å | 4.61